Computed bond lengths and angles (isolated molecules, atoms numbered as in the SMILES, hydrogens last)

**C[C@@H](Oc1ccccc1)OS(C)(=O)=O**

bond: length (Å)
C1-C2: 1.502
C2-O3: 1.380
O3-C4: 1.378
C4:C5: 1.392
C5:C6: 1.386
C6:C7: 1.393
C7:C8: 1.387
C8:C9: 1.395
C2-O10: 1.461
O10-S11: 1.581
S11-C12: 1.753
S11=O13: 1.429
S11=O14: 1.423
C9:C4: 1.390

angle: value (degrees)
C1-C2-O3: 108.5
C1-C2-O10: 109.6
O3-C2-O10: 106.2
C2-O3-C4: 118.9
O3-C4-C5: 114.6
O3-C4-C9: 124.6
C5-C4-C9: 120.8
C4-C5-C6: 119.7
C5-C6-C7: 120.3
C6-C7-C8: 119.3
C7-C8-C9: 121.1
C8-C9-C4: 118.7
C2-O10-S11: 118.4
O10-S11-C12: 97.5

**CC(C)(C)CO[SiH2]CF**

bond: length (Å)
C1-C2: 1.525
C2-C3: 1.526
C2-C4: 1.525
C2-C5: 1.522
C5-O6: 1.426
O6-Si7: 1.629
Si7-C8: 1.882
C8-F9: 1.405

angle: value (degrees)
C1-C2-C3: 109.9
C1-C2-C4: 110.1
C1-C2-C5: 109.8
C3-C2-C4: 109.9
C3-C2-C5: 107.4
C4-C2-C5: 109.7
C2-C5-O6: 110.4
C5-O6-Si7: 122.6
O6-Si7-C8: 111.6
Si7-C8-F9: 109.3

**CO[C@@H](C[C@@H]1CCC[C@@H]1C(C)(C)C)B(O)O**

bond: length (Å)
C1-O2: 1.410
O2-C3: 1.437
C3-C4: 1.533
C4-C5: 1.544
C5-C6: 1.533
C6-C7: 1.538
C7-C8: 1.547
C8-C9: 1.539
C9-C10: 1.541
C10-C11: 1.532
C10-C12: 1.528
C10-C13: 1.529
C3-B14: 1.592
B14-O15: 1.357
B14-O16: 1.362
C9-C5: 1.546

angle: value (degrees)
C1-O2-C3: 114.5
O2-C3-C4: 110.7
O2-C3-B14: 104.4
C4-C3-B14: 114.2
C3-C4-C5: 114.6
C4-C5-C6: 109.5
C4-C5-C9: 116.3
C6-C5-C9: 99.4
C5-C6-C7: 103.7
C6-C7-C8: 105.2
C7-C8-C9: 105.0
C8-C9-C10: 116.9
C8-C9-C5: 103.3
C10-C9-C5: 121.5

**CO[C@@H](C[C@@H]1CCC[C@H]1C(C)(C)C)B(O)O**

bond: length (Å)
C1-O2: 1.409
O2-C3: 1.434
C3-C4: 1.529
C4-C5: 1.526
C5-C6: 1.536
C6-C7: 1.522
C7-C8: 1.527
C8-C9: 1.549
C9-C10: 1.547
C10-C11: 1.529
C10-C12: 1.530
C10-C13: 1.529
C3-B14: 1.587
B14-O15: 1.357
B14-O16: 1.362
C9-C5: 1.556

angle: value (degrees)
C1-O2-C3: 113.9
O2-C3-C4: 114.2
O2-C3-B14: 105.7
C4-C3-B14: 112.8
C3-C4-C5: 115.2
C4-C5-C6: 114.3
C4-C5-C9: 112.7
C6-C5-C9: 105.3
C5-C6-C7: 103.7
C6-C7-C8: 102.5
C7-C8-C9: 105.4
C8-C9-C10: 113.9
C8-C9-C5: 105.2
C10-C9-C5: 114.9

**CO[C@@H](C[C@H]1CCC[C@H]1C(C)(C)C)B(O)O**

bond: length (Å)
C1-O2: 1.410
O2-C3: 1.434
C3-C4: 1.536
C4-C5: 1.531
C5-C6: 1.537
C6-C7: 1.538
C7-C8: 1.546
C8-C9: 1.539
C9-C10: 1.544
C10-C11: 1.531
C10-C12: 1.532
C10-C13: 1.529
C3-B14: 1.598
B14-O15: 1.352
B14-O16: 1.362
C9-C5: 1.546

angle: value (degrees)
C1-O2-C3: 114.3
O2-C3-C4: 110.4
O2-C3-B14: 105.2
C4-C3-B14: 114.3
C3-C4-C5: 115.2
C4-C5-C6: 112.4
C4-C5-C9: 114.7
C6-C5-C9: 99.8
C5-C6-C7: 104.5
C6-C7-C8: 105.3
C7-C8-C9: 105.3
C8-C9-C10: 116.7
C8-C9-C5: 103.7
C10-C9-C5: 120.4

**O[C@@H]([C@H]1NCCO1)[C@@]12CCCN[C@H]1CCS2**

bond: length (Å)
O1-C2: 1.415
C2-C3: 1.522
C3-N4: 1.449
N4-C5: 1.462
C5-C6: 1.522
C6-O7: 1.423
C2-C8: 1.552
C8-C9: 1.529
C9-C10: 1.532
C10-C11: 1.525
C11-N12: 1.473
N12-C13: 1.461
C13-C14: 1.516
C14-C15: 1.540
C15-S16: 1.838
O7-C3: 1.441
C13-C8: 1.537
S16-C8: 1.823

angle: value (degrees)
O1-C2-C3: 107.0
O1-C2-C8: 114.8
C3-C2-C8: 114.4
C2-C3-N4: 109.5
C2-C3-O7: 112.2
N4-C3-O7: 107.7
C3-N4-C5: 103.7
N4-C5-C6: 102.8
C5-C6-O7: 103.6
C6-O7-C3: 108.4
C2-C8-C9: 116.3
C2-C8-C13: 112.0
C2-C8-S16: 107.4
C9-C8-C13: 107.0